# Bonds broken and formed, computed (gas phase, 298.15 K, bond dissociation enthalpies in kJ/mol, machine-learned potential, ±2 kJ/mol)

NCCC(=O)C(=O)Cc1ccc(N)cc1 + Cl (hydrogen chloride) → NCCC(=O)C(=O)C(Cl)c1ccc(N)cc1 + [H][H] (hydrogen); broken C-H in NCCC(=O)C(=O)Cc1ccc(N)cc1 338.6, Cl-H in Cl (hydrogen chloride) 431.1; formed C-Cl in NCCC(=O)C(=O)C(Cl)c1ccc(N)cc1 257.9, H-H in [H][H] (hydrogen) 435.4; ΔH 769.7 - 693.3 = 76.4 kJ/mol

O=NC(CF)CC(=O)O + F (hydrogen fluoride) → FCF + O=NCCC(=O)O; broken C-C in O=NC(CF)CC(=O)O 250.7, F-H in F (hydrogen fluoride) 570.3; formed C-F in FCF 500.5, C-H in O=NCCC(=O)O 296.2; ΔH 821.0 - 796.7 = 24.3 kJ/mol